Heats of reaction, calculated (isolated molecules, 298.15 K, from a machine-learned potential, ±0.9 kcal/mol)

reaction: type | ΔH (kcal/mol) | ΔG (kcal/mol) | log10 K
FC(F)(F)c1cccnc1Cc1ccccc1 + ClCl -> FC(F)(F)c1cccnc1Cc1cccc(Cl)c1 + Cl: chlorination of the aromatic ring | -29.7 | -29.0 | 21.2
CC(=O)Nc1c[nH]c2cc(C(N)=O)ccc12 + ClCl -> NC(=O)c1ccc2c(NC(=O)CCl)c[nH]c2c1 + Cl: chlorination of a saturated carbon | -27.2 | -25.9 | 19.0
Cc1cscc1S(C)(=O)=O + ClCl -> CS(=O)(=O)c1cscc1CCl + Cl: chlorination of a saturated carbon | -27.4 | -26.4 | 19.4